Computed bond strengths (gas phase, 298.15 K, some bonds left out, ±2 kJ/mol):

CCc1ncccc1C(C)=O

bond: radicals formed, bond dissociation enthalpy (kJ/mol)
C-H: CCc1nc[c]cc1C(C)=O + hydrogen atom ([H]), 475.1
C-H: CCc1ncc[c]c1C(C)=O + hydrogen atom ([H]), 462.2
C-H: CCc1n[c]ccc1C(C)=O + hydrogen atom ([H]), 446.9
C-H: [CH2]Cc1ncccc1C(C)=O + hydrogen atom ([H]), 426.1
C-H: [CH2]C(=O)c1cccnc1CC + hydrogen atom ([H]), 400.9
C-C: ethyl radical ([CH2]C) + CC(=O)c1[c]nccc1, 397.7
C-C: CCc1[c]cccn1 + acetyl radical (C[C]=O), 396.1
C-H: C[CH]c1ncccc1C(C)=O + hydrogen atom ([H]), 367.0
C-C: CCc1ncccc1[C]=O + methyl radical ([CH3]), 346.7
C-C: methyl radical ([CH3]) + [CH2]c1ncccc1C(C)=O, 329.2

CN(c1cccc(C=O)c1)c1cnccn1

C-H: CN(c1cc[c]c(C=O)c1)c1cnccn1 + hydrogen atom ([H]), 477.6
C-H: CN(c1[c]c(C=O)ccc1)c1cnccn1 + hydrogen atom ([H]), 474.6
C-H: CN(c1c[c]cc(C=O)c1)c1cnccn1 + hydrogen atom ([H]), 472.6
C-H: CN(c1[c]ccc(C=O)c1)c1cnccn1 + hydrogen atom ([H]), 469.7
C-H: CN(c1cccc(C=O)c1)c1cn[c]cn1 + hydrogen atom ([H]), 457.7
C-H: CN(c1cccc(C=O)c1)c1cnc[c]n1 + hydrogen atom ([H]), 448.2
C-H: CN(c1cccc(C=O)c1)c1[c]nccn1 + hydrogen atom ([H]), 436.0
C-C: CN(c1c[c]ccc1)c1cnccn1 + formyl radical ([CH]=O), 412.1
C-H: [CH2]N(c1cccc(C=O)c1)c1cnccn1 + hydrogen atom ([H]), 384.6
C-H: CN(c1cccc([C]=O)c1)c1cnccn1 + hydrogen atom ([H]), 381.7
C-N: C[N]c1cnccn1 + O=Cc1c[c]ccc1, 372.8
C-N: C[N]c1cccc(C=O)c1 + [c]1cnccn1, 363.6
C-N: methyl radical ([CH3]) + O=Cc1cccc([N]c2cnccn2)c1, 291.5

CSCC(=O)OCC(F)(F)F

C-F: CSCC(=O)OC[C](F)F + fluorine atom ([F]), 530.3
C-H: CSCC(=O)O[CH]C(F)(F)F + hydrogen atom ([H]), 418.3
C-O: CSC[C]=O + [O]CC(F)(F)F, 414.5
C-C: [CH2]OC(=O)CSC + F[C](F)F, 402.5
C-H: [CH2]SCC(=O)OCC(F)(F)F + hydrogen atom ([H]), 396.9
C-C: [CH2]SC + O=[C]OCC(F)(F)F, 361.1
C-H: CS[CH]C(=O)OCC(F)(F)F + hydrogen atom ([H]), 357.0
C-O: CSCC([O])=O + [CH2]C(F)(F)F, 355.1
C-S: methyl radical ([CH3]) + O=C(C[S])OCC(F)(F)F, 315.6
C-S: C[S] + [CH2]C(=O)OCC(F)(F)F, 285.9

CC(C)C(C=O)CS

C-H: [CH2]C(C)C(C=O)CS + hydrogen atom ([H]), 425.3
C-H: C[C](C)C(C=O)CS + hydrogen atom ([H]), 400.4
C-H: CC(C)C([CH]S)C=O + hydrogen atom ([H]), 393.2
C-H: CC(C)C([C]=O)CS + hydrogen atom ([H]), 374.4
S-H: CC(C)C(C=O)C[S] + hydrogen atom ([H]), 367.1
C-C: methyl radical ([CH3]) + C[CH]C(C=O)CS, 364.8
C-H: CC(C)[C](C=O)CS + hydrogen atom ([H]), 364.2
C-C: CC(C)[CH]CS + formyl radical ([CH]=O), 338.8
C-C: isopropyl radical (C[CH]C) + O=C[CH]CS, 320.9
C-S: [CH2]C(C=O)C(C)C + sulfanyl radical ([SH]), 311.3
C-C: CC(C)[CH]C=O + [CH2]S, 306.2

c1cnc2c(n1)CCS2

C-H: [c]1cnc2c(n1)CCS2 + hydrogen atom ([H]), 455.8
C-H: [c]1cnc2c(n1)SCC2 + hydrogen atom ([H]), 454.2
C-H: [CH]1Cc2nccnc2S1 + hydrogen atom ([H]), 382.0
C-H: [CH]1CSc2nccnc21 + hydrogen atom ([H]), 353.2

CC#CCNC(=O)C[Si](C)(C)C

C-C: methyl radical ([CH3]) + [C]#CCNC(=O)C[Si](C)(C)C, 526.3
C-C: [C]#CC + [CH2]NC(=O)C[Si](C)(C)C, 486.0
N-H: CC#CC[N]C(=O)C[Si](C)(C)C + hydrogen atom ([H]), 449.3
C-H: [CH2][Si](C)(C)CC(=O)NCC#CC + hydrogen atom ([H]), 423.7
C-H: CC#CCNC(=O)[CH][Si](C)(C)C + hydrogen atom ([H]), 402.6
C-N: CC#CC[NH] + C[Si](C)(C)C[C]=O, 402.3
C-Si: CC#CCNC(=O)C[Si](C)C + methyl radical ([CH3]), 387.9
C-H: [CH2]C#CCNC(=O)C[Si](C)(C)C + hydrogen atom ([H]), 380.9
C-Si: [CH2]C(=O)NCC#CC + C[Si](C)C, 378.5
C-C: CC#CCN[C]=O + [CH2][Si](C)(C)C, 371.3
C-H: CC#C[CH]NC(=O)C[Si](C)(C)C + hydrogen atom ([H]), 343.9
C-N: [CH2]C#CC + C[Si](C)(C)CC([NH])=O, 342.7

O=[N+]([O-])OCS

S-H: O=[N+]([O-])OC[S] + hydrogen atom ([H]), 367.1
C-O: [O][N+](=O)[O-] + [CH2]S, 317.4
C-S: [CH2]O[N+](=O)[O-] + sulfanyl radical ([SH]), 310.5
N-O: O=[N+][O-] + [O]CS, 166.7

CCc1cccc(C(=O)OCC(C)(C)C)c1

C-H: CCc1cc[c]c(C(=O)OCC(C)(C)C)c1 + hydrogen atom ([H]), 476.0
C-H: CCc1[c]c(C(=O)OCC(C)(C)C)ccc1 + hydrogen atom ([H]), 474.1
C-H: CCc1c[c]cc(C(=O)OCC(C)(C)C)c1 + hydrogen atom ([H]), 471.5
C-H: CCc1[c]ccc(C(=O)OCC(C)(C)C)c1 + hydrogen atom ([H]), 471.1
C-C: CCc1c[c]ccc1 + CC(C)(C)CO[C]=O, 450.2
C-H: [CH2]C(C)(C)COC(=O)c1cccc(CC)c1 + hydrogen atom ([H]), 429.3
C-C: ethyl radical ([CH2]C) + CC(C)(C)COC(=O)c1c[c]ccc1, 429.2
C-H: [CH2]Cc1cccc(C(=O)OCC(C)(C)C)c1 + hydrogen atom ([H]), 426.2
C-O: CCc1cccc([C]=O)c1 + CC(C)(C)C[O], 418.1
C-H: CCc1cccc(C(=O)O[CH]C(C)(C)C)c1 + hydrogen atom ([H]), 412.2
C-O: CCc1cccc(C([O])=O)c1 + [CH2]C(C)(C)C, 379.5
C-C: CCc1cccc(C(=O)OC[C](C)C)c1 + methyl radical ([CH3]), 367.8
C-H: C[CH]c1cccc(C(=O)OCC(C)(C)C)c1 + hydrogen atom ([H]), 366.6
C-C: [CH2]OC(=O)c1cccc(CC)c1 + tert-butyl radical (C[C](C)C), 366.4
C-C: methyl radical ([CH3]) + [CH2]c1cccc(C(=O)OCC(C)(C)C)c1, 327.4